Heats of reaction (computed, gas phase, 298.15 K, from a machine-learned potential, ±3 kJ/mol):

reaction: type | heat of reaction (kJ/mol)
- ClC1CCCCCCC1 + Cl (hydrogen chloride) -> C1CCCCCCC1 + ClCl (chlorine): reverse of the chlorination of a saturated carbon | 141
- ClC1CCCNCCC1 + Cl (hydrogen chloride) -> C1CCCNCCC1 + ClCl (chlorine): reverse of the chlorination of a saturated carbon | 144
- ClC1CCCCCCN1 + Cl (hydrogen chloride) -> C1CCCNCCC1 + ClCl (chlorine): reverse of the chlorination of a saturated carbon | 143
- ClC1CCCCCO1 + Cl (hydrogen chloride) -> C1CCCOCC1 + ClCl (chlorine): reverse of the chlorination of a saturated carbon | 140
- ClC1CCCCOC1 + Cl (hydrogen chloride) -> C1CCCOCC1 + ClCl (chlorine): reverse of the chlorination of a saturated carbon | 133